A distorted molecule, calculated positions (Å) and forces (eV/Å, ±0.009). Atoms in the order of the SMILES, hydrogens last

**COC(=O)CC(=O)O/N=C/c1ccc(C)cc1**

Energy above the relaxed shape: 2.119 eV

| atom | x (Å) | y (Å) | z (Å) | Fx (eV/Å) | Fy (eV/Å) | Fz (eV/Å) |
| --- | --- | --- | --- | --- | --- | --- |
| C1 | -0.949 | 3.528 | 0.088 | 3.759 | -1.107 | -1.165 |
| O2 | 0.557 | 3.363 | -0.368 | -4.068 | 0.951 | -0.299 |
| C3 | 1.253 | 2.804 | 0.549 | 4.079 | -0.898 | -0.447 |
| O4 | 0.959 | 2.449 | 1.638 | -1.647 | -0.352 | 1.966 |
| C5 | 2.710 | 2.644 | 0.076 | -0.196 | -2.222 | -0.792 |
| C6 | 2.825 | 2.385 | -1.445 | 2.037 | 3.839 | 3.208 |
| O7 | 3.454 | 3.072 | -2.184 | 1.224 | 1.737 | -0.782 |
| O8 | 2.311 | 1.378 | -1.954 | -4.016 | -6.260 | -0.703 |
| N9 | 1.501 | 0.624 | -0.926 | -1.095 | -2.055 | -2.471 |
| C10 | 0.859 | -0.398 | -1.522 | 2.022 | 3.099 | 1.700 |
| C11 | -0.017 | -1.232 | -0.711 | 1.435 | 0.416 | -0.746 |
| C12 | -0.256 | -0.984 | 0.618 | -0.733 | 0.344 | 0.667 |
| C13 | -1.148 | -1.832 | 1.269 | 1.334 | 4.022 | 5.479 |
| C14 | -1.683 | -2.920 | 0.792 | -0.918 | -4.289 | -4.559 |
| C15 | -2.525 | -3.901 | 1.543 | -2.706 | 1.003 | -0.057 |
| C16 | -1.367 | -3.197 | -0.607 | -0.260 | -0.715 | 0.781 |
| C17 | -0.505 | -2.380 | -1.331 | -1.906 | 0.005 | 1.961 |
| H18 | -1.350 | 2.578 | 0.278 | -0.512 | -1.228 | -0.186 |
| H19 | -1.309 | 4.072 | -0.704 | -1.196 | 0.917 | -1.702 |
| H20 | -0.906 | 4.060 | 0.956 | 0.027 | 1.496 | 2.238 |
| H21 | 3.222 | 1.776 | 0.605 | -0.955 | 1.132 | -0.463 |
| H22 | 3.263 | 3.516 | 0.261 | 0.661 | 1.280 | 0.251 |
| H23 | 1.022 | -0.595 | -2.569 | -0.052 | -0.032 | -0.244 |
| H24 | 0.111 | -0.134 | 1.209 | 0.106 | -0.301 | -0.781 |
| H25 | -1.331 | -1.537 | 2.400 | 0.193 | -0.756 | -2.305 |
| H26 | -3.358 | -3.308 | 2.058 | 0.954 | -0.889 | -0.583 |
| H27 | -1.993 | -4.372 | 2.316 | 0.918 | -0.570 | 1.070 |
| H28 | -3.033 | -4.724 | 0.968 | 0.728 | 1.107 | 0.119 |
| H29 | -1.790 | -4.107 | -1.081 | 0.273 | 0.764 | 0.383 |
| H30 | -0.426 | -2.487 | -2.363 | 0.511 | -0.435 | -1.536 |